# Torsional profiles, computed (isolated molecules, the rest relaxed at each angle, atoms numbered as in the SMILES, hydrogens last, ±0.1 kcal/mol)

## O=[N+]([O-])c1cc[nH]n1

O1-N2-C4-C5 angle (degrees): torsional energy (kcal/mol)
0: 0.0
15: 0.2
30: 0.9
45: 2.0
60: 3.2
75: 4.1
90: 4.5
105: 4.1
120: 3.1
135: 1.9
150: 0.9
165: 0.2
180: 0.0
195: 0.2
210: 0.9
225: 1.9
240: 3.1
255: 4.1
270: 4.5
285: 4.1
300: 3.2
315: 2.0
330: 0.9
345: 0.2

## C=C(C)CCl

C1-C2-C4-Cl5 angle (degrees): torsional energy (kcal/mol)
0: 0.9
15: 1.1
30: 1.9
45: 2.7
60: 3.0
75: 2.3
90: 1.1
105: 0.2
120: 0.0
135: 0.5
150: 1.6
165: 3.0
180: 3.8
195: 3.0
210: 1.6
225: 0.5
240: 0.0
255: 0.2
270: 1.1
285: 2.3
300: 3.0
315: 2.7
330: 1.9
345: 1.1

## CC=C=CNC(C)=O

C4-N5-C6-C7 angle (degrees): torsional energy (kcal/mol)
0: 1.9
15: 2.1
30: 3.0
45: 4.7
60: 7.1
75: 9.8
90: 13.2
105: 11.9
120: 8.0
135: 4.5
150: 1.9
165: 0.4
180: 0.0
195: 0.4
210: 1.9
225: 4.5
240: 8.0
255: 11.9
270: 13.2
285: 9.8
300: 7.1
315: 4.7
330: 3.0
345: 2.1